Isomers (calculated, isolated molecules, 298.15 K)

**C11H10O3 (±0.6 kcal/mol)**

isomer,relative enthalpy (kcal/mol)
C#CCCOC(=O)/C=C/c1ccco1,61.3
CC#CCOC(=O)/C=C/c1ccco1,60.6
COC(=O)C=C=COc1ccccc1,49.9
O=C(O)CC=C=COc1ccccc1,40.0
O=C(O)CC(=O)/C=C/c1ccccc1,0.0

**C16H19Cl2FN2O2 (±0.3 kcal/mol)**

isomer,relative enthalpy (kcal/mol)
O=C(Nc1ccncc1)[C@@H]1CCC[C@@H]2[C@@H](Cl)C[C@@H](F)OC[C@@]21Cl,5.2
O=C(Nc1ccncc1)[C@@H]1CCC[C@@H]2[C@H](Cl)C[C@H](F)OC[C@]21Cl,3.2
O=C(Nc1ccncc1)[C@@H]1CCC[C@@H]2[C@@H](Cl)C[C@H](F)OC[C@]21Cl,2.0
O=C(Nc1ccncc1)[C@@H]1CCC[C@@H]2[C@H](Cl)C[C@H](F)OC[C@@]21Cl,0.0

**C10H11NO2 (±0.2 kcal/mol)**

isomer,relative enthalpy (kcal/mol)
O=C1[C@H](O)CC[C@@H]1c1ccncc1,0.6
O=C1[C@@H](O)CC[C@@H]1c1ccncc1,0.0

**C6H8N2O (±0.19 kcal/mol)**

isomer,relative enthalpy (kcal/mol)
C#C/C=N\CNC(C)=O,0.5
C#C/C=N/CNC(C)=O,0.0

**C13H10N4OS (±0.3 kcal/mol)**

isomer,relative enthalpy (kcal/mol)
C#C[C@@H]1SC[C@@H]1C(=O)Nc1nncc2ccncc12,0.7
C#C[C@@H]1SC[C@H]1C(=O)Nc1nncc2ccncc12,0.0

**C19H37N3S (±0.3 kcal/mol)**

isomer,relative enthalpy (kcal/mol)
CC[C@@H]1[C@@H]2CCSCN(C[C@@H]3C[C@H](C(C)(C)C)CN3)[C@@H]2C[C@@H]1N,2.2
CC[C@@H]1[C@H]2CCSCN(C[C@@H]3C[C@@H](C(C)(C)C)CN3)[C@H]2C[C@H]1N,2.2
CC[C@@H]1[C@@H]2CCSCN(C[C@H]3C[C@H](C(C)(C)C)CN3)[C@@H]2C[C@H]1N,1.5
CC[C@@H]1[C@@H]2CCSCN(C[C@H]3C[C@H](C(C)(C)C)CN3)[C@H]2C[C@H]1N,0.0

**C10H13O2PS (±0.6 kcal/mol)**

isomer,relative enthalpy (kcal/mol)
CP(C)C(=O)CCC(=O)c1cccs1,15.6
CSc1c(C(=O)O)cccc1P(C)C,0.0

**C8H12BF2NO2 (±0.2 kcal/mol)**

isomer,relative enthalpy (kcal/mol)
N#C[C@@]1(B(O)O)CCCC[C@@H]1C(F)F,1.3
N#C[C@@]1(B(O)O)CCCC[C@H]1C(F)F,0.0